Computed reaction enthalpies from bond strengths (gas phase, 298.15 K, bond dissociation enthalpies in kcal/mol, from a machine-learned potential, ±0.6 kcal/mol)

CC(=O)Oc1cccc(C=CCC2CC2)c1 + OO → CC(=O)OO + Oc1cccc(C=CCC2CC2)c1; broken O-C in CC(=O)Oc1cccc(C=CCC2CC2)c1 99.9, O-O in OO 50.1; formed O-O in CC(=O)OO 45.8, C-O in Oc1cccc(C=CCC2CC2)c1 111.3; ΔH 150.0 - 157.1 = -7.1 kcal/mol

CC(=O)c1cccc(C=CCC2CC2)c1 + N → NC1CC1 + CC=Cc1cccc(C(C)=O)c1; broken C-C in CC(=O)c1cccc(C=CCC2CC2)c1 79.8, N-H in N 107.2; formed C-N in NC1CC1 95.6, C-H in CC=Cc1cccc(C(C)=O)c1 83.1; ΔH 187.0 - 178.7 = 8.3 kcal/mol

CC(=O)c1cccc(C=CCCN)c1 + CCl → C + CC(=O)c1cc(C=CCCN)ccc1Cl; broken H-C in CC(=O)c1cccc(C=CCCN)c1 112.2, C-Cl in CCl 83.6; formed H-C in C 104.7, C-Cl in CC(=O)c1cc(C=CCCN)ccc1Cl 92.0; ΔH 195.8 - 196.7 = -0.9 kcal/mol

CC(=O)c1cccc(C=CCF)c1 + ClCl → Cl + CC(=O)c1cccc(C=CC(F)Cl)c1; broken H-C in CC(=O)c1cccc(C=CCF)c1 79.9, Cl-Cl in ClCl 57.8; formed H-Cl in Cl 103.0, C-Cl in CC(=O)c1cccc(C=CC(F)Cl)c1 65.4; ΔH 137.7 - 168.4 = -30.7 kcal/mol

CC(=O)c1cccc(C=CC[N+](=O)[O-])c1 + N → CC(N)=O + O=[N+]([O-])CC=Cc1ccccc1; broken C-C in CC(=O)c1cccc(C=CC[N+](=O)[O-])c1 97.9, N-H in N 107.2; formed C-N in CC(N)=O 98.0, C-H in O=[N+]([O-])CC=Cc1ccccc1 112.8; ΔH 205.1 - 210.8 = -5.7 kcal/mol

CC(=O)c1cccc(C=CCc2ccccc2)c1 + Br → BrC=CCc1ccccc1 + CC(=O)c1ccccc1; broken C-C in CC(=O)c1cccc(C=CCc2ccccc2)c1 117.3, Br-H in Br 87.2; formed C-Br in BrC=CCc1ccccc1 81.3, C-H in CC(=O)c1ccccc1 112.7; ΔH 204.5 - 194.0 = 10.5 kcal/mol